**Isomers (calculated, gas phase, 298.15 K)**

**C5H6O2S (±0.8 kJ/mol)**

isomer	relative enthalpy (kJ/mol)
C=C(S)/C=C\C(=O)O	26.0
C=C(S)/C=C/C(=O)O	0.0

**C10H13NOS (±1 kJ/mol)**

isomer	relative enthalpy (kJ/mol)
C=C[C@@H](CN)S/C=C/c1ccco1	1.1
C=C[C@@H](CN)S/C=C\c1ccco1	0.0

**C9H12O3 (±0.9 kJ/mol)**

isomer	relative enthalpy (kJ/mol)
O=C(O)CC1=CCC[C@@H]1[C@@H]1CO1	2.3
O=C(O)CC1=CCC[C@@H]1[C@H]1CO1	0.0

**C7H11FO2 (±0.8 kJ/mol)**

isomer	relative enthalpy (kJ/mol)
C=C[C@@H](F)OC/C=C\OC	10.5
C=C[C@@H](F)OC/C=C/OC	0.0

**C8H12NOP (±0.9 kJ/mol)**

isomer	relative enthalpy (kJ/mol)
C#CC[C@@H]1NC(=O)[C@@H]1P(C)C	7.4
C#CC[C@@H]1NC(=O)[C@H]1P(C)C	0.0

**C11H16F3N5OS (±1.3 kJ/mol)**

isomer	relative enthalpy (kJ/mol)
CC(=O)N[C@@H]1CC[C@H](CNc2ncn[nH]2)S[C@@H]1C(F)(F)F	6.5
CC(=O)N[C@@H]1CC[C@@H](CNc2ncn[nH]2)S[C@H]1C(F)(F)F	6.4
CC(=O)N[C@@H]1CC[C@@H](CNc2ncn[nH]2)S[C@@H]1C(F)(F)F	4.4
CC(=O)N[C@@H]1CC[C@H](CNc2ncn[nH]2)S[C@H]1C(F)(F)F	0.0

**C6H7NOS (±1.7 kJ/mol)**

isomer	relative enthalpy (kJ/mol)
Sc1nc(C2CC2)co1	152.7
C=Cc1nc(SC)co1	111.6
C=Cc1nc(CO)cs1	83.0
CC(=O)c1nc(C)cs1	0.0

**C5H12O2Si (±1.5 kJ/mol)**

isomer	relative enthalpy (kJ/mol)
OCC[SiH2]C[C@@H]1CO1	199.1
COCC[SiH2]C(C)=O	162.9
OCCO[SiH2]C1CC1	93.7
C=C(C)CO[SiH2]CO	84.5
CCC[SiH2]CC(=O)O	0.0